**Computed geometry (gas phase, Å, at the energy minimum)**

COCO[C@@H]1CCCC[C@@H](C)C1, C10H20O2:

32
C10H20O2
H -0.7610 -1.3505 1.7169
O 1.7884 -0.1979 1.0352
H -0.2794 -2.5018 -2.6931
C -1.0176 -1.7054 -2.5938
H -1.5987 1.5670 1.3446
C 2.3327 0.9233 1.6627
H -0.1142 0.0098 2.6082
H 3.2384 0.5696 2.1619
C -1.0895 -1.1944 -1.1588
H -1.9821 -2.0907 -2.9242
C -2.0758 -0.0260 -1.0439
H 3.8419 2.4783 -0.7585
H -3.5962 0.7595 0.2583
C -2.7522 0.0695 0.3228
H -2.8569 -0.1620 -1.7956
H -1.4818 -2.0051 -0.5367
C -0.5651 -0.2767 1.6564
C -1.8607 0.5128 1.4781
H -2.4420 0.4566 2.4005
H 0.8520 -1.8026 -0.4652
O 2.6326 1.9601 0.7738
C 0.4515 0.0097 0.5558
H -1.5749 0.9154 -1.2930
H 4.5789 1.3535 0.4047
H 0.8774 -0.3835 -1.4906
H 1.6405 1.3561 2.3878
H -0.7286 -0.8968 -3.2681
H -3.1757 -0.9121 0.5566
H 3.3701 0.7631 -0.7559
C 0.3270 -0.8688 -0.6794
H 0.3594 1.0606 0.2659
C 3.6617 1.6093 -0.1335

Rotational constants (GHz): 1.358, 0.545, 0.447

COCO[C@@H]1CO[C@@H]1NN, C5H12N2O3:

22
C5H12N2O3
N 1.0068 2.0527 0.4465
C 0.5087 -0.0220 -0.8315
H 0.4932 -1.1697 1.0476
O -1.7685 -1.7589 -0.6672
C 1.5467 0.9841 -0.3140
H 2.6194 1.9533 1.6386
C -1.7387 -0.4918 -1.2458
H -3.4269 -1.4188 0.5250
O 2.1967 -0.0709 0.4575
H 2.4703 3.3450 0.7807
C -2.3927 -1.7623 0.6056
H 0.2183 1.7522 1.0009
N 1.9604 2.6561 1.3166
H 1.4940 -1.9434 -0.2140
C 1.1239 -0.9973 0.1754
H -2.3803 -2.7875 0.9608
H -1.4677 -0.6479 -2.2916
O -0.8227 0.3749 -0.6335
H -1.8616 -1.1238 1.3124
H 0.6693 -0.3093 -1.8721
H -2.7083 0.0025 -1.1623
H 2.2595 1.3828 -1.0356

Rotational constants (GHz): 2.673, 0.728, 0.683

COCO[C@@H]1CO[C@H]1NN, C5H12N2O3:

22
C5H12N2O3
C -0.2609 -3.3082 0.1491
H 1.4405 1.6592 0.7383
H -1.1856 -3.8761 0.1239
H -2.4751 2.4555 0.7316
O 0.7720 2.1709 -1.1922
H 1.4899 -2.0166 1.4809
C 0.6501 0.8614 -1.7921
H 0.5360 -3.9301 0.5665
C 0.5304 1.6265 0.1360
H 0.0151 -3.0118 -0.8627
C 0.2374 0.2444 -0.4623
H -0.0947 0.8518 -2.5856
H -1.6759 3.0869 -0.5634
O 1.0907 -0.7960 -0.0431
O -0.4938 -2.1786 0.9715
H -0.2034 3.1877 1.1510
H -0.8089 -0.0399 -0.3905
H 0.3906 -0.6532 1.8933
N -1.7056 2.3171 0.0942
H 1.6080 0.4885 -2.1539
N -0.5072 2.2638 0.8643
C 0.6506 -1.4033 1.1450

Rotational constants (GHz): 2.322, 0.767, 0.678